Isomers (computed, isolated molecules, 298.15 K, ±0.012 eV)

C9H17N5O2Si:

isomer	ΔH relative to the lowest isomer listed (eV)
CC(=O)N/C=C\[C@H](N)C[Si](C)(C)c1nnno1	0.000
CC(=O)N/C=C/[C@H](N)C[Si](C)(C)c1nnno1	0.126

C7H7F2N9O2:

isomer	ΔH relative to the lowest isomer listed (eV)
COC(=O)N/C(=C/n1nnc(C(F)F)n1)n1ncnn1	0.051
COC(=O)N/C(=C\n1nnc(C(F)F)n1)n1ncnn1	0.000

C4H8N2O2:

isomer	ΔH relative to the lowest isomer listed (eV)
NCC/C(C=O)=N\O	0.000
NCC/C(C=O)=N/O	0.183